Distorted molecules, calculated positions (Å) and forces (eV/Å, ±0.009). Atoms in the order of the SMILES, hydrogens last

# NC/N=C\C=C\c1ccncc1

Energy above the relaxed shape: 2.925 eV

{"atoms": ["N", "C", "N", "C", "C", "C", "C", "C", "C", "N", "C", "C", "H", "H", "H", "H", "H", "H", "H", "H", "H", "H", "H"],
 "positions": [[-3.515, -3.329, -0.117], [-2.431, -2.379, -0.069], [-1.115, -3.008, 0.064], [-0.08, -2.261, 0.106], [-0.025, -0.803, 0.037], [1.152, -0.157, 0.099], [1.35, 1.291, 0.042], [0.615, 2.305, -0.083], [0.599, 3.562, -0.151], [1.835, 4.068, -0.057], [2.827, 3.188, 0.087], [2.639, 1.812, 0.141], [-3.496, -3.9, 0.719], [-3.369, -3.964, -0.891], [-2.604, -1.71, 0.777], [-2.464, -1.782, -0.982], [0.883, -2.762, 0.205], [-0.95, -0.252, -0.061], [2.056, -0.751, 0.198], [-0.72, 1.885, -0.195], [-0.199, 4.285, -0.266], [3.824, 3.604, 0.163], [3.49, 1.154, 0.261]],
 "forces": [[0.02, -0.036, 0.009], [-0.034, 0.016, 0.028], [0.032, 0.031, -0.007], [0.055, -0.066, 0.008], [-0.011, 0.136, 0.0], [-0.575, 0.062, -0.072], [6.528, -3.951, 0.85], [-14.893, -4.461, -1.24], [2.693, 6.428, -0.072], [1.07, 1.587, 0.025], [0.189, 0.237, 0.006], [1.591, -0.713, 0.194], [-0.008, 0.012, -0.017], [-0.01, 0.006, 0.008], [0.002, -0.004, -0.02], [0.005, 0.01, -0.005], [-0.014, -0.005, -0.001], [0.023, 0.067, -0.004], [0.019, 0.137, 0.001], [3.296, 1.014, 0.284], [-0.146, -0.54, 0.012], [-0.02, -0.036, -0.001], [0.187, 0.071, 0.012]]}

# C=C(C)[C@@H](C=O)Cc1ccccc1

Energy above the relaxed shape: 0.240 eV

{"atoms": ["C", "C", "C", "C", "C", "O", "C", "C", "C", "C", "C", "C", "C", "H", "H", "H", "H", "H", "H", "H", "H", "H", "H", "H", "H", "H", "H"],
 "positions": [[0.722, 3.12, -1.429], [1.138, 1.859, -1.292], [2.581, 1.496, -1.663], [0.189, 0.779, -0.813], [-0.168, -0.053, -2.029], [0.266, -1.155, -2.258], [0.761, -0.074, 0.325], [-0.31, -0.87, 1.023], [-0.573, -2.194, 0.676], [-1.584, -2.905, 1.316], [-2.346, -2.301, 2.309], [-2.092, -0.979, 2.661], [-1.081, -0.273, 2.022], [1.388, 3.892, -1.791], [-0.289, 3.41, -1.177], [3.1, 2.255, -2.058], [3.06, 1.082, -0.737], [2.532, 0.601, -2.337], [-0.732, 1.266, -0.482], [-0.835, 0.451, -2.751], [1.242, 0.592, 1.042], [1.523, -0.742, -0.074], [0.013, -2.664, -0.102], [-1.774, -3.933, 1.04], [-3.129, -2.854, 2.808], [-2.677, -0.5, 3.435], [-0.881, 0.754, 2.304]],
 "forces": [[-0.16, 0.052, 0.034], [0.781, 0.443, -0.377], [-2.875, -4.613, 2.315], [0.236, -0.049, -0.032], [0.009, -0.036, -0.039], [-0.004, 0.033, 0.014], [-0.027, -0.013, 0.001], [0.017, 0.009, 0.015], [0.007, -0.006, 0.004], [-0.013, -0.034, -0.003], [0.006, 0.024, 0.0], [-0.012, 0.0, 0.014], [0.001, 0.015, -0.019], [-0.025, -0.009, 0.005], [-0.011, 0.03, 0.006], [1.805, 2.717, -1.398], [-0.075, 0.566, -0.754], [0.268, 0.849, 0.238], [0.048, 0.029, -0.018], [0.0, -0.003, 0.005], [0.009, 0.011, 0.012], [0.009, -0.004, -0.016], [-0.002, 0.003, -0.002], [0.006, 0.011, -0.001], [-0.007, -0.011, -0.002], [0.005, -0.01, -0.003], [0.003, -0.006, 0.003]]}